Effects of one substituent (calculated, isolated molecules, 298.15 K, machine-learned potential, ±0.5 kcal/mol)

Bond dissociation enthalpy

substituent: molecule; product; bond dissociation enthalpy (kcal/mol)
bromo: N#Cc1ccc(C(Cl)CBr)cc1; N#Cc1ccc([CH]CBr)cc1 + [Cl]; 69.5
H: CC(Cl)c1ccc(C#N)cc1; C[CH]c1ccc(C#N)cc1 + [Cl]; 70.7
mercapto: N#Cc1ccc(C(Cl)CS)cc1; N#Cc1ccc([CH]CS)cc1 + [Cl]; 71.2
propynyl: CC#CCC(Cl)c1ccc(C#N)cc1; CC#CC[CH]c1ccc(C#N)cc1 + [Cl]; 72.2
4-chlorophenyl: N#Cc1ccc(C(Cl)Cc2ccc(Cl)cc2)cc1; N#Cc1ccc([CH]Cc2ccc(Cl)cc2)cc1 + [Cl]; 72.6
2-oxopropyl: CC(=O)CCC(Cl)c1ccc(C#N)cc1; CC(=O)CC[CH]c1ccc(C#N)cc1 + [Cl]; 73.2

carbamoyl: NC(=O)c1ccc([N+](=O)[O-])cc1; NC(=O)c1[c]cc([N+](=O)[O-])cc1 + [H]; 111.6
acetyl: CC(=O)c1ccc([N+](=O)[O-])cc1; CC(=O)c1[c]cc([N+](=O)[O-])cc1 + [H]; 112.6
isopropyl: CC(C)c1ccc([N+](=O)[O-])cc1; CC(C)c1[c]cc([N+](=O)[O-])cc1 + [H]; 112.7
cyclopropyl: O=[N+]([O-])c1ccc(C2CC2)cc1; O=[N+]([O-])c1c[c]c(C2CC2)cc1 + [H]; 112.8
methylthio: CSc1ccc([N+](=O)[O-])cc1; CSc1[c]cc([N+](=O)[O-])cc1 + [H]; 112.9
carboxymethyl: O=C(O)Cc1ccc([N+](=O)[O-])cc1; O=C(O)Cc1[c]cc([N+](=O)[O-])cc1 + [H]; 113.3
benzyl: O=[N+]([O-])c1ccc(Cc2ccccc2)cc1; O=[N+]([O-])c1c[c]c(Cc2ccccc2)cc1 + [H]; 113.3
fluoromethyl: O=[N+]([O-])c1ccc(CF)cc1; O=[N+]([O-])c1c[c]c(CF)cc1 + [H]; 113.4
H: O=[N+]([O-])c1ccccc1; O=[N+]([O-])c1c[c]ccc1 + [H]; 113.5
mercapto: O=[N+]([O-])c1ccc(S)cc1; O=[N+]([O-])c1c[c]c(S)cc1 + [H]; 113.6
aminomethyl: NCc1ccc([N+](=O)[O-])cc1; NCc1[c]cc([N+](=O)[O-])cc1 + [H]; 113.8
amino: Nc1ccc([N+](=O)[O-])cc1; Nc1[c]cc([N+](=O)[O-])cc1 + [H]; 114.0
hydroxy: O=[N+]([O-])c1ccc(O)cc1; O=[N+]([O-])c1c[c]c(O)cc1 + [H]; 114.1
carboxy: O=C(O)c1ccc([N+](=O)[O-])cc1; O=C(O)c1[c]cc([N+](=O)[O-])cc1 + [H]; 114.7
trifluoromethyl: O=[N+]([O-])c1ccc(C(F)(F)F)cc1; O=[N+]([O-])c1c[c]c(C(F)(F)F)cc1 + [H]; 115.0
methylsulfonyl: CS(=O)(=O)c1ccc([N+](=O)[O-])cc1; CS(=O)(=O)c1[c]cc([N+](=O)[O-])cc1 + [H]; 115.1
chloro: O=[N+]([O-])c1ccc(Cl)cc1; O=[N+]([O-])c1c[c]c(Cl)cc1 + [H]; 115.3
acetoxy: CC(=O)Oc1ccc([N+](=O)[O-])cc1; CC(=O)Oc1[c]cc([N+](=O)[O-])cc1 + [H]; 115.5
fluoro: O=[N+]([O-])c1ccc(F)cc1; O=[N+]([O-])c1c[c]c(F)cc1 + [H]; 116.1
nitro: O=[N+]([O-])c1ccc([N+](=O)[O-])cc1; O=[N+]([O-])c1[c]cc([N+](=O)[O-])cc1 + [H]; 116.4

Oxidation of the C(=O)-H group with hydrogen peroxide with OO

substituent: molecule; product; reaction enthalpy (kcal/mol)
acetyl: CC(=O)CC(N)CC=O; CC(=O)CC(N)CC(=O)O + O; -90.5
cyclopropyl: NC(CC=O)CC1CC1; NC(CC(=O)O)CC1CC1 + O; -89.9
amino: NCC(N)CC=O; NCC(N)CC(=O)O + O; -89.9
isopropyl: CC(C)CC(N)CC=O; CC(C)CC(N)CC(=O)O + O; -89.7
aminomethyl: NCCC(N)CC=O; NCCC(N)CC(=O)O + O; -89.4
benzyl: NC(CC=O)CCc1ccccc1; NC(CCc1ccccc1)CC(=O)O + O; -89.3
H: CC(N)CC=O; CC(N)CC(=O)O + O; -88.9
chloro: NC(CCl)CC=O; NC(CCl)CC(=O)O + O; -88.8